# Conformers (computed, gas phase, atoms numbered as in the SMILES, hydrogens last, ±0.004 eV)

## O=C(C/C=N/C1CCCSCCC1)Nc1cnnc2ccccc12

conformer	shape	energy above the lowest (eV)
1	O1-C2-C3-C4 178°; C2-C3-C4-N5 2°; C4-N5-C6-C7 -111°; O1-C2-N14-C15 0°; C2-N14-C15-C16 3°; hydrogen bond N14-H···N5 1.84 Å	0.000
2	O1-C2-C3-C4 -177°; C2-C3-C4-N5 -3°; C4-N5-C6-C7 -111°; O1-C2-N14-C15 0°; C2-N14-C15-C16 2°; hydrogen bond N14-H···N5 1.83 Å	0.000
3	O1-C2-C3-C4 165°; C2-C3-C4-N5 19°; C4-N5-C6-C7 -110°; O1-C2-N14-C15 -2°; C2-N14-C15-C16 2°; hydrogen bond N14-H···N5 1.85 Å	0.006

## O=C(C/C=N\C1CCCSCCC1)Nc1cnnc2ccccc12

conformer	shape	energy above the lowest (eV)
1	O1-C2-C3-C4 158°; C2-C3-C4-N5 -60°; C4-N5-C6-C7 -112°; O1-C2-N14-C15 -8°; C2-N14-C15-C16 5°	0.000
2	O1-C2-C3-C4 -15°; C2-C3-C4-N5 169°; C4-N5-C6-C7 -97°; O1-C2-N14-C15 -4°; C2-N14-C15-C16 -1°	0.023
3	O1-C2-C3-C4 -104°; C2-C3-C4-N5 -128°; C4-N5-C6-C7 -142°; O1-C2-N14-C15 1°; C2-N14-C15-C16 5°	0.059
4	O1-C2-C3-C4 -3°; C2-C3-C4-N5 -134°; C4-N5-C6-C7 150°; O1-C2-N14-C15 0°; C2-N14-C15-C16 1°	0.169

## O=C(C/C=N/[C@H]1S[C@H]2CCNC[C@H]12)C(F)(F)[C@H]1C[C@@H]1Cl

conformer	shape	energy above the lowest (eV)
1	O1-C2-C3-C4 6°; C2-C3-C4-N5 -121°; C4-N5-C6-S7 10°; O1-C2-C14-F15 -112°; C2-C14-C17-C18 89°; S7 on C8 equatorial; C6 on C13 equatorial	0.000
2	O1-C2-C3-C4 6°; C2-C3-C4-N5 -121°; C4-N5-C6-S7 10°; O1-C2-C14-F15 -121°; C2-C14-C17-C18 -158°; S7 on C8 equatorial; C6 on C13 equatorial	0.012
3	O1-C2-C3-C4 -102°; C2-C3-C4-N5 3°; C4-N5-C6-S7 114°; O1-C2-C14-F15 -84°; C2-C14-C17-C18 90°; S7 on C8 equatorial; C6 on C13 equatorial	0.035
4	O1-C2-C3-C4 -80°; C2-C3-C4-N5 -122°; C4-N5-C6-S7 99°; O1-C2-C14-F15 -131°; C2-C14-C17-C18 -145°; S7 on C8 equatorial; C6 on C13 equatorial	0.078
5	O1-C2-C3-C4 -3°; C2-C3-C4-N5 -119°; C4-N5-C6-S7 118°; O1-C2-C14-F15 -167°; C2-C14-C17-C18 87°; S7 on C8 equatorial; C6 on C13 equatorial	0.141